Bond dissociation enthalpies of C#CCOCC(C)=O (computed, gas phase, 298.15 K, machine-learned potential, ±0.5 kcal/mol)

{"bond": "C-C", "radicals_formed": "[C]#C + [CH2]OCC(C)=O", "bond_dissociation_enthalpy_kcal_per_mol": 119.8}
{"bond": "C-O", "radicals_formed": "C#C[CH2] + CC(=O)C[O]", "bond_dissociation_enthalpy_kcal_per_mol": 71.3}
{"bond": "C-O", "radicals_formed": "C#CC[O] + [CH2]C(C)=O", "bond_dissociation_enthalpy_kcal_per_mol": 79.6}
{"bond": "C-C", "radicals_formed": "C#CCO[CH2] + C[C]=O", "bond_dissociation_enthalpy_kcal_per_mol": 79.6}
{"bond": "C-C", "radicals_formed": "C#CCOC[C]=O + [CH3]", "bond_dissociation_enthalpy_kcal_per_mol": 84.4}
{"bond": "C-H", "radicals_formed": "[C]#CCOCC(C)=O + [H]", "bond_dissociation_enthalpy_kcal_per_mol": 133.1}
{"bond": "C-H", "radicals_formed": "C#C[CH]OCC(C)=O + [H]", "bond_dissociation_enthalpy_kcal_per_mol": 85.9}
{"bond": "C-H", "radicals_formed": "C#CCO[CH]C(C)=O + [H]", "bond_dissociation_enthalpy_kcal_per_mol": 85.4}
{"bond": "C-H", "radicals_formed": "C#CCOCC([CH2])=O + [H]", "bond_dissociation_enthalpy_kcal_per_mol": 95.7}